# Bond strengths (calculated, gas phase, 298.15 K, some bonds left out, machine-learned potential, ±0.4 kcal/mol)

## [N-]=[N+]=NC=CCO

bond: radicals formed | bond dissociation enthalpy (kcal/mol)
C-H: [N-]=[N+]=NC=C[CH]O + hydrogen atom, [H] | 74.8
C-O: [CH2]C=CN=[N+]=[N-] + hydroxyl radical, [OH] | 75.9
C-N: [N]=[N+]=[N-] + [CH]=CCO | 86.2
C-C: [CH]=CN=[N+]=[N-] + [CH2]O | 99.2
O-H: [N-]=[N+]=NC=CC[O] + hydrogen atom, [H] | 105.6
C-H: [N-]=[N+]=N[C]=CCO + hydrogen atom, [H] | 108.4
C-H: [N-]=[N+]=NC=[C]CO + hydrogen atom, [H] | 112.2

## CCC(CS(C)=O)=NC

C-S: [CH2]C(CC)=NC + C[S]=O | 44.7
C-S: CCC(C[S]=O)=NC + methyl radical, [CH3] | 55.3
C-N: CCC(=[N])CS(C)=O + methyl radical, [CH3] | 72.1
C-C: methyl radical, [CH3] + [CH2]C(CS(C)=O)=NC | 78.4
C-C: ethyl radical, [CH2]C + CN=[C]CS(C)=O | 86.1
C-H: [CH2]N=C(CC)CS(C)=O + hydrogen atom, [H] | 86.5
C-C: CC[C]=NC + [CH2]S(C)=O | 86.7
C-H: C[CH]C(CS(C)=O)=NC + hydrogen atom, [H] | 88.7
C-H: CCC([CH]S(C)=O)=NC + hydrogen atom, [H] | 91.3
C-H: [CH2]CC(CS(C)=O)=NC + hydrogen atom, [H] | 101.2
C-H: [CH2]S(=O)CC(CC)=NC + hydrogen atom, [H] | 101.6

## O=C(O)CC(=O)Br

C-Br: O=[C]CC(=O)O + bromine atom, [Br] | 68.2
C-C: O=[C]O + [CH2]C(=O)Br | 84.0
C-H: O=C(O)[CH]C(=O)Br + hydrogen atom, [H] | 94.2
C-O: O=[C]CC(=O)Br + hydroxyl radical, [OH] | 109.2
O-H: [O]C(=O)CC(=O)Br + hydrogen atom, [H] | 111.4